## Conformers (computed, gas phase, atoms numbered as in the SMILES, hydrogens last, machine-learned potential, ±0.1 kcal/mol)

### C1CO[C@@H]2NCC[C@@H](CN[C@H]3CCCO3)[C@@H]2C1

conformer: shape | ΔE (kcal/mol)
1: C7-C8-C9-N10 -59°; C8-C9-N10-C11 -175°; C9-N10-C11-C12 -61°; N5 on C4 axial; C8 on C16 equatorial; O3 on C4 equatorial; C9 on C8 axial; C17 on C16 axial | 0.00
2: C7-C8-C9-N10 -162°; C8-C9-N10-C11 -161°; C9-N10-C11-C12 -65°; N5 on C4 axial; C8 on C16 equatorial; O3 on C4 equatorial; C9 on C8 axial; C17 on C16 axial | 1.16
3: C7-C8-C9-N10 -54°; C8-C9-N10-C11 -53°; C9-N10-C11-C12 -175°; N5 on C4 axial; C8 on C16 equatorial; O3 on C4 equatorial; C9 on C8 axial; C17 on C16 axial | 1.42
4: C7-C8-C9-N10 68°; C8-C9-N10-C11 158°; C9-N10-C11-C12 177°; N5 on C4 axial; C8 on C16 equatorial; O3 on C4 equatorial; C9 on C8 axial; C17 on C16 axial | 2.01
5: C7-C8-C9-N10 -61°; C8-C9-N10-C11 176°; C9-N10-C11-C12 74°; N5 on C4 axial; C8 on C16 equatorial; O3 on C4 equatorial; C9 on C8 axial; C17 on C16 axial | 3.05

### C1CO[C@@H]2NCC[C@H](CN[C@@H]3CCCO3)[C@@H]2C1

1: C7-C8-C9-N10 69°; C8-C9-N10-C11 171°; C9-N10-C11-C12 -179°; N5 on C4 axial; C8 on C16 equatorial; O3 on C4 equatorial; C9 on C8 equatorial; C17 on C16 axial | 0.00
2: C7-C8-C9-N10 63°; C8-C9-N10-C11 78°; C9-N10-C11-C12 175°; N5 on C4 axial; C8 on C16 equatorial; O3 on C4 equatorial; C9 on C8 equatorial; C17 on C16 axial | 0.14
3: C7-C8-C9-N10 69°; C8-C9-N10-C11 -176°; C9-N10-C11-C12 -76°; N5 on C4 axial; C8 on C16 equatorial; O3 on C4 equatorial; C9 on C8 equatorial; C17 on C16 axial | 1.92
4: C7-C8-C9-N10 -178°; C8-C9-N10-C11 -55°; C9-N10-C11-C12 -70°; N5 on C4 axial; C8 on C16 equatorial; O3 on C4 equatorial; C9 on C8 equatorial; C17 on C16 axial | 2.11
5: C7-C8-C9-N10 177°; C8-C9-N10-C11 -177°; C9-N10-C11-C12 -174°; N5 on C4 axial; C8 on C16 equatorial; O3 on C4 equatorial; C9 on C8 equatorial; C17 on C16 axial | 4.09

### C1CO[C@@H]2NCC[C@H](CN[C@@H]3CCCO3)[C@H]2C1

1: C7-C8-C9-N10 -65°; C8-C9-N10-C11 -169°; C9-N10-C11-C12 176°; N5 on C4 equatorial; C8 on C16 equatorial; O3 on C4 equatorial; C9 on C8 equatorial; C17 on C16 equatorial | 0.00
2: C7-C8-C9-N10 58°; C8-C9-N10-C11 173°; C9-N10-C11-C12 176°; N5 on C4 equatorial; C8 on C16 equatorial; O3 on C4 equatorial; C9 on C8 equatorial; C17 on C16 equatorial | 0.18
3: C7-C8-C9-N10 59°; C8-C9-N10-C11 79°; C9-N10-C11-C12 174°; N5 on C4 equatorial; C8 on C16 equatorial; O3 on C4 equatorial; C9 on C8 equatorial; C17 on C16 equatorial | 0.79
4: C7-C8-C9-N10 -66°; C8-C9-N10-C11 179°; C9-N10-C11-C12 -86°; N5 on C4 equatorial; C8 on C16 equatorial; O3 on C4 equatorial; C9 on C8 equatorial; C17 on C16 equatorial | 1.42
5: C7-C8-C9-N10 -72°; C8-C9-N10-C11 90°; C9-N10-C11-C12 -126°; N5 on C4 equatorial; C8 on C16 equatorial; O3 on C4 equatorial; C9 on C8 equatorial; C17 on C16 equatorial | 3.66

### C1CO[C@@H](OC[C@@H]2NCC[C@@H]3[C@@H]4CC[C@@H]4CC[C@@H]3S2)N1

1: O3-C4-O5-C6 -67°; C4-O5-C6-C7 -167°; O5-C6-C7-N8 -174° | 0.00
2: O3-C4-O5-C6 -68°; C4-O5-C6-C7 150°; O5-C6-C7-N8 64° | 0.01
3: O3-C4-O5-C6 -143°; C4-O5-C6-C7 -62°; O5-C6-C7-N8 -50°; hydrogen bond N20-H···N8 2.24 Å | 0.78
4: O3-C4-O5-C6 51°; C4-O5-C6-C7 111°; O5-C6-C7-N8 -80°; hydrogen bond N20-H···N8 2.08 Å | 1.04
5: O3-C4-O5-C6 -87°; C4-O5-C6-C7 91°; O5-C6-C7-N8 -75°; hydrogen bond N8-H···O3 2.18 Å | 2.23